Computed positions (Å), relaxed molecules. Atoms in the order of the SMILES, hydrogens last

# C=CO[C@H](/C=C/c1ccccc1)CN

29
C=CO[C@H](/C=C/c1ccccc1)CN
C 3.075 1.052 -0.394
C 2.282 1.666 -1.270
O 1.002 2.086 -1.091
C 0.459 2.002 0.223
C -0.028 0.628 0.573
C -0.123 -0.384 -0.292
C -0.627 -1.731 0.003
C -0.874 -2.184 1.304
C -1.367 -3.461 1.529
C -1.620 -4.317 0.459
C -1.368 -3.884 -0.836
C -0.874 -2.605 -1.059
C -0.677 3.009 0.262
N -0.145 4.356 0.102
H 4.078 0.803 -0.704
H 2.764 0.775 0.600
H 2.610 1.900 -2.272
H 1.225 2.326 0.936
H -0.344 0.510 1.604
H 0.193 -0.213 -1.315
H -0.672 -1.540 2.148
H -1.550 -3.794 2.541
H -2.002 -5.312 0.638
H -1.556 -4.541 -1.674
H -0.679 -2.270 -2.070
H -1.405 2.715 -0.502
H -1.165 2.937 1.233
H 0.283 4.437 -0.811
H -0.893 5.036 0.137

Double bonds: C1=C2, C5=C6
Aromatic bonds: C7:C8, C7:C12, C8:C9, C9:C10, C10:C11, C11:C12

Angles: C1–C2–O3 128°, C2–O3–C4 118°, O3–C4–C5 113°, O3–C4–C13 106°, C5–C4–C13 111°, C4–C5–C6 125°, C5–C6–C7 126°, C6–C7–C8 123°, C6–C7–C12 119°, C8–C7–C12 118°, C7–C8–C9 121°, C8–C9–C10 120°, C9–C10–C11 119°, C10–C11–C12 120°, C7–C12–C11 121°, C4–C13–N14 110°

# CC(=O)C/N=C/C=C/C1CC1

24
CC(=O)C/N=C/C=C/C1CC1
C 0.644 -4.062 0.366
C -0.274 -3.841 -0.802
O -1.082 -4.665 -1.166
C -0.136 -2.531 -1.565
N 0.294 -1.442 -0.716
C -0.437 -0.398 -0.711
C -0.109 0.758 0.106
C -0.874 1.859 0.106
C -0.613 3.099 0.862
C 0.393 4.095 0.321
C 0.681 3.332 1.580
H 0.558 -5.091 0.704
H 0.376 -3.377 1.168
H 1.670 -3.825 0.090
H 0.644 -2.706 -2.313
H -1.078 -2.342 -2.090
H -1.343 -0.329 -1.326
H 0.779 0.678 0.717
H -1.761 1.865 -0.520
H -1.492 3.544 1.309
H 0.155 5.144 0.398
H 0.929 3.802 -0.568
H 0.638 3.865 2.517
H 1.435 2.562 1.534

Double bonds: C2=O3, N5=C6, C7=C8

Angles: C1–C2–O3 123°, C1–C2–C4 117°, O3–C2–C4 120°, C2–C4–N5 112°, C4–N5–C6 117°, N5–C6–C7 122°, C6–C7–C8 122°, C7–C8–C9 126°, C8–C9–C10 119°, C8–C9–C11 122°, C10–C9–C11 60°, C9–C10–C11 60°, C9–C11–C10 61°

# COCSSCC(C)=O

19
COCSSCC(C)=O
C 2.056 -0.574 1.317
O 2.106 -0.887 -0.068
C 1.349 -2.002 -0.405
S -0.459 -1.763 -0.324
S -0.772 -0.492 -1.883
C -0.365 1.123 -1.158
C -1.130 1.412 0.118
C -2.629 1.285 0.087
O -0.531 1.726 1.122
H 2.738 0.255 1.472
H 1.052 -0.274 1.617
H 2.380 -1.432 1.912
H 1.542 -2.847 0.266
H 1.600 -2.267 -1.429
H 0.701 1.187 -0.962
H -0.650 1.845 -1.927
H -3.052 1.830 0.925
H -2.895 0.231 0.175
H -3.040 1.643 -0.855

Double bond: C7=O9

Angles: C1–O2–C3 113°, O2–C3–S4 115°, C3–S4–S5 102°, S4–S5–C6 102°, S5–C6–C7 113°, C6–C7–C8 118°, C6–C7–O9 120°, C8–C7–O9 122°

# COC(=O)C[C@H](F)[Si](C)(C)C

26
COC(=O)C[C@H](F)[Si](C)(C)C
C 3.062 0.820 2.180
O 2.429 -0.218 1.421
C 1.118 -0.357 1.664
O 0.510 0.336 2.442
C 0.517 -1.483 0.864
C -0.908 -1.156 0.453
F -1.514 -2.364 0.038
Si -1.097 0.078 -0.985
C -0.121 1.623 -0.603
C -2.913 0.457 -1.162
C -0.436 -0.747 -2.521
H 4.105 0.797 1.888
H 2.954 0.630 3.244
H 2.616 1.782 1.943
H 1.153 -1.710 0.011
H 0.502 -2.364 1.509
H -1.454 -0.821 1.337
H -0.265 2.361 -1.395
H -0.430 2.072 0.341
H 0.949 1.415 -0.542
H -3.300 0.945 -0.267
H -3.097 1.118 -2.010
H -3.481 -0.460 -1.319
H 0.634 -0.942 -2.443
H -0.940 -1.698 -2.693
H -0.594 -0.116 -3.397

Double bond: C3=O4

Angles: C1–O2–C3 114°, O2–C3–O4 123°, O2–C3–C5 112°, O4–C3–C5 125°, C3–C5–C6 111°, C5–C6–F7 107°, C5–C6–Si8 116°, F7–C6–Si8 107°, C6–Si8–C9 109°, C6–Si8–C10 107°, C6–Si8–C11 107°, C9–Si8–C10 111°, C9–Si8–C11 110°, C10–Si8–C11 111°

# CC(=O)N(C)Cc1ccccc1

25
CC(=O)N(C)Cc1ccccc1
C 1.075 2.466 2.191
C 0.384 1.133 2.013
O 0.623 0.200 2.768
N -0.515 1.021 0.995
C -0.716 2.010 -0.042
C -1.167 -0.263 0.774
C -0.517 -1.057 -0.329
C 0.789 -1.527 -0.172
C 1.403 -2.243 -1.193
C 0.720 -2.499 -2.380
C -0.579 -2.036 -2.541
C -1.191 -1.315 -1.518
H 1.693 2.708 1.327
H 1.706 2.386 3.068
H 0.358 3.273 2.332
H -1.784 2.195 -0.171
H -0.312 1.660 -0.994
H -0.236 2.946 0.218
H -1.125 -0.806 1.715
H -2.212 -0.071 0.523
H 1.312 -1.332 0.755
H 2.413 -2.606 -1.063
H 1.198 -3.059 -3.170
H -1.116 -2.230 -3.459
H -2.204 -0.953 -1.645

Double bond: C2=O3
Aromatic bonds: C7:C8, C7:C12, C8:C9, C9:C10, C10:C11, C11:C12

Angles: C1–C2–O3 121°, C1–C2–N4 118°, O3–C2–N4 122°, C2–N4–C5 125°, C2–N4–C6 119°, C5–N4–C6 116°, N4–C6–C7 112°, C6–C7–C8 120°, C6–C7–C12 121°, C8–C7–C12 119°, C7–C8–C9 120°, C8–C9–C10 120°, C9–C10–C11 120°, C10–C11–C12 120°, C7–C12–C11 121°

# O=C[C@H]1C=CCC[C@@H]1OC(F)(F)F

22
O=C[C@H]1C=CCC[C@@H]1OC(F)(F)F
O 0.461 -1.621 2.408
C 0.295 -0.427 2.364
C -0.169 0.329 1.138
C 0.814 1.433 0.839
C 1.594 1.437 -0.243
C 1.584 0.351 -1.274
C 0.913 -0.917 -0.758
C -0.386 -0.601 -0.046
O -1.247 0.070 -1.004
C -2.510 -0.353 -1.029
F -2.617 -1.636 -1.398
F -3.186 0.382 -1.893
F -3.114 -0.257 0.166
H 0.492 0.204 3.250
H -1.128 0.783 1.410
H 0.866 2.251 1.545
H 2.256 2.279 -0.406
H 2.606 0.128 -1.581
H 1.067 0.714 -2.166
H 0.717 -1.612 -1.572
H 1.560 -1.420 -0.038
H -0.866 -1.519 0.288

Double bonds: O1=C2, C4=C5

Angles: O1–C2–C3 124°, C2–C3–C4 109°, C2–C3–C8 112°, C4–C3–C8 113°, C3–C4–C5 123°, C4–C5–C6 124°, C5–C6–C7 112°, C6–C7–C8 111°, C3–C8–C7 112°, C3–C8–O9 108°, C7–C8–O9 107°, C8–O9–C10 115°, O9–C10–F11 113°, O9–C10–F12 109°, O9–C10–F13 113°, F11–C10–F12 108°, F11–C10–F13 106°, F12–C10–F13 108°